## Computed enthalpies of isomers of C10H18O (isolated molecules, 298.15 K, machine-learned potential, ±0.5 kcal/mol)

isomer: ΔH relative to the lowest isomer listed (kcal/mol)
CC[C@@H]1C=CCC[C@H]1CCO: 0.0
C=C[C@@H](C)OC/C=C/C(C)C: 23.3